**Electron affinities of radicals (calculated, gas phase, 298.15 K, machine-learned potential, ±0.6 kcal/mol)**

radical: anion | electron affinity (kcal/mol)
- NC[C](C(N)=O)C1CON(C=O)C1NO: NC[C-](C(N)=O)C1CON(C=O)C1NO | 49.0
- [NH]C(=O)C(CN)C1CON(C=O)C1NO: [NH-]C(=O)C(CN)C1CON(C=O)C1NO | 81.1
- NCC(C(N)=O)C1CON(C=O)C1[N]O: NCC(C(N)=O)C1CON(C=O)C1[N-]O | 40.9
- [O]C(=O)C1CCSC1: O=C([O-])C1CCSC1 | 84.2
- O=C(O)[C]1CCSC1: O=C(O)[C-]1CCSC1 | 43.3